**Computed bond dissociation enthalpies (gas phase, 298.15 K, some bonds left out, ±0.5 kcal/mol)**

COC1CCC(S)CC1O:

bond	radicals formed	bond dissociation enthalpy (kcal/mol)
C-O	[CH3] + [O]C1CCC(S)CC1O	83.7
C-O	C[O] + OC1[CH]CCC(S)C1	89.0
C-S	COC1CC[CH]CC1O + [SH]	74.4
C-O	COC1[CH]CC(S)CC1 + [OH]	97.3
C-H	[CH2]OC1CCC(S)CC1O + [H]	96.0
C-H	CO[C]1CCC(S)CC1O + [H]	96.5
C-H	COC1[CH]CC(S)CC1O + [H]	99.5
C-H	COC1C[CH]C(S)CC1O + [H]	99.7
C-H	COC1CC[C](S)CC1O + [H]	93.2
S-H	COC1CCC([S])CC1O + [H]	87.8
C-H	COC1CCC(S)[CH]C1O + [H]	101.1
C-H	COC1CCC(S)C[C]1O + [H]	94.0
O-H	COC1CCC(S)CC1[O] + [H]	106.4

COC1CCC1(C=NO)NO:

bond	radicals formed	bond dissociation enthalpy (kcal/mol)
C-O	[CH3] + [O]C1CCC1(C=NO)NO	81.8
C-O	C[O] + ON=CC1(NO)[CH]CC1	89.5
C-C	COC1CC[C]1NO + [CH]=NO	94.0
N-O	COC1CCC1(C=[N])NO + [OH]	61.5
C-N	COC1CC[C]1C=NO + [NH]O	58.8
N-O	COC1CCC1([NH])C=NO + [OH]	61.3
C-H	[CH2]OC1CCC1(C=NO)NO + [H]	96.6
C-H	CO[C]1CCC1(C=NO)NO + [H]	96.5
C-H	COC1[CH]CC1(C=NO)NO + [H]	101.0
C-H	COC1C[CH]C1(C=NO)NO + [H]	101.7
C-H	COC1CCC1([C]=NO)NO + [H]	103.5
O-H	COC1CCC1(C=N[O])NO + [H]	83.6
N-H	COC1CCC1(C=NO)[N]O + [H]	82.3
O-H	COC1CCC1(C=NO)N[O] + [H]	73.0

COC1CCC1(Cl)C(C)(C)C:

bond	radicals formed	bond dissociation enthalpy (kcal/mol)
C-O	[CH3] + CC(C)(C)C1(Cl)CCC1[O]	81.1
C-O	C[O] + CC(C)(C)C1(Cl)[CH]CC1	85.5
C-Cl	COC1CC[C]1C(C)(C)C + [Cl]	83.5
C-C	COC1CC[C]1Cl + C[C](C)C	83.7
C-C	COC1CCC1(Cl)[C](C)C + [CH3]	83.6
C-H	[CH2]OC1CCC1(Cl)C(C)(C)C + [H]	96.5
C-H	CO[C]1CCC1(Cl)C(C)(C)C + [H]	91.8
C-H	COC1[CH]CC1(Cl)C(C)(C)C + [H]	100.9
C-H	COC1C[CH]C1(Cl)C(C)(C)C + [H]	99.1
C-H	[CH2]C(C)(C)C1(Cl)CCC1OC + [H]	102.6

COC1CCC1(S)NO:

bond	radicals formed	bond dissociation enthalpy (kcal/mol)
C-O	[CH3] + [O]C1CCC1(S)NO	80.3
C-O	C[O] + ONC1(S)[CH]CC1	89.6
C-S	COC1CC[C]1NO + [SH]	73.9
C-N	COC1CC[C]1S + [NH]O	68.5
N-O	COC1CCC1([NH])S + [OH]	61.8
C-H	[CH2]OC1CCC1(S)NO + [H]	96.2
C-H	CO[C]1CCC1(S)NO + [H]	94.8
C-H	COC1[CH]CC1(S)NO + [H]	101.4
C-H	COC1C[CH]C1(S)NO + [H]	100.9
S-H	COC1CCC1([S])NO + [H]	87.6
N-H	COC1CCC1(S)[N]O + [H]	81.7
O-H	COC1CCC1(S)N[O] + [H]	74.2

COC1CCC1Cl:

bond	radicals formed	bond dissociation enthalpy (kcal/mol)
C-O	[CH3] + [O]C1CCC1Cl	83.5
C-O	C[O] + ClC1[CH]CC1	89.5
C-Cl	COC1[CH]CC1 + [Cl]	88.7
C-H	[CH2]OC1CCC1Cl + [H]	96.8
C-H	CO[C]1CCC1Cl + [H]	95.1
C-H	COC1[CH]CC1Cl + [H]	102.0
C-H	COC1C[CH]C1Cl + [H]	101.0
C-H	COC1CC[C]1Cl + [H]	99.0

COC1CCC2CC2([N+](=O)[O-])CC1:

bond	radicals formed	bond dissociation enthalpy (kcal/mol)
C-O	[CH3] + [O]C1CCC2CC2([N+](=O)[O-])CC1	86.0
C-O	C[O] + O=[N+]([O-])C12CC[CH]CCC1C2	86.9
C-H	[CH2]OC1CCC2CC2([N+](=O)[O-])CC1 + [H]	97.1
C-H	CO[C]1CCC2CC2([N+](=O)[O-])CC1 + [H]	93.6
C-H	COC1[CH]CC2CC2([N+](=O)[O-])CC1 + [H]	100.4
C-H	COC1C[CH]C2CC2([N+](=O)[O-])CC1 + [H]	96.4
C-H	COC1CC[C]2CC2([N+](=O)[O-])CC1 + [H]	105.8
C-H	COC1CCC2[CH]C2([N+](=O)[O-])CC1 + [H]	111.7
C-H	COC1C[CH]C2([N+](=O)[O-])CC2CC1 + [H]	97.7
C-H	COC1[CH]CC2([N+](=O)[O-])CC2CC1 + [H]	97.4